# Conformers, computed (gas phase, atoms numbered as in the SMILES, hydrogens last, ±0.1 kcal/mol)

## Cc1ccc(Sc2c[nH]cc2S(N)(=O)=O)cc1

{"conformer": "1", "shape": "C4-C5-S6-C7 -126°; C5-S6-C7-C8 -123°; C10-C11-S12-N13 104°; C11-S12-N13-H26 -63°", "delta_e_kcal_per_mol": 0.00}
{"conformer": "2", "shape": "C4-C5-S6-C7 54°; C5-S6-C7-C8 -123°; C10-C11-S12-N13 104°; C11-S12-N13-H26 -62°", "delta_e_kcal_per_mol": 0.04}
{"conformer": "3", "shape": "C4-C5-S6-C7 49°; C5-S6-C7-C8 85°; C10-C11-S12-N13 130°; C11-S12-N13-H26 -66°", "delta_e_kcal_per_mol": 0.35}
{"conformer": "4", "shape": "C4-C5-S6-C7 -61°; C5-S6-C7-C8 102°; C10-C11-S12-N13 122°; C11-S12-N13-H26 -66°", "delta_e_kcal_per_mol": 0.98}

## CC(=O)[C@@H]1C[C@@H]2CCCCC[C@@]2(B(O)O)[C@@H]2NCO[C@@]12C(F)(F)F

{"conformer": "1", "shape": "C1-C2-C4-C5 -166°; C11-C12-B13-O14 69°; C12-B13-O14-H42 -179°; C12-B13-O15-H43 -7°; O19-C20-C21-F22 65°; C2 on C4 equatorial; C7 on C6 equatorial; C11 on C12 equatorial; B13 on C12 axial; N17 on C16 equatorial; O19 on C20 equatorial; C21 on C20 axial; hydrogen bond N17-H···O14 2.26 Å", "delta_e_kcal_per_mol": 0.00}
{"conformer": "2", "shape": "C1-C2-C4-C5 -172°; C11-C12-B13-O14 68°; C12-B13-O14-H42 -180°; C12-B13-O15-H43 179°; O19-C20-C21-F22 -52°; C2 on C4 equatorial; C7 on C6 equatorial; C11 on C12 equatorial; B13 on C12 axial; N17 on C16 equatorial; O19 on C20 equatorial; C21 on C20 axial; hydrogen bond N17-H···O14 2.25 Å", "delta_e_kcal_per_mol": 2.94}
{"conformer": "3", "shape": "C1-C2-C4-C5 -166°; C11-C12-B13-O14 -105°; C12-B13-O14-H42 179°; C12-B13-O15-H43 -180°; O19-C20-C21-F22 -54°; C2 on C4 equatorial; C7 on C6 equatorial; C11 on C12 equatorial; B13 on C12 axial; N17 on C16 equatorial; O19 on C20 equatorial; C21 on C20 axial; hydrogen bond N17-H···O15 2.25 Å", "delta_e_kcal_per_mol": 3.67}
{"conformer": "4", "shape": "C1-C2-C4-C5 28°; C11-C12-B13-O14 67°; C12-B13-O14-H42 -179°; C12-B13-O15-H43 -5°; O19-C20-C21-F22 -55°; C2 on C4 equatorial; C7 on C6 equatorial; C11 on C12 equatorial; B13 on C12 axial; N17 on C16 equatorial; O19 on C20 equatorial; C21 on C20 axial; hydrogen bond N17-H···O14 2.27 Å", "delta_e_kcal_per_mol": 3.99}
{"conformer": "5", "shape": "C1-C2-C4-C5 28°; C11-C12-B13-O14 67°; C12-B13-O14-H42 -180°; C12-B13-O15-H43 180°; O19-C20-C21-F22 -176°; C2 on C4 equatorial; C7 on C6 equatorial; C11 on C12 equatorial; B13 on C12 axial; N17 on C16 equatorial; O19 on C20 equatorial; C21 on C20 axial; hydrogen bond N17-H···O14 2.29 Å", "delta_e_kcal_per_mol": 5.96}